# Calculated bonds broken and formed (isolated molecules, 298.15 K, bond dissociation enthalpies in kJ/mol, ±2 kJ/mol)

C[Si](C)(C)CC(=O)CCC#N + OO → N#CCCO + C[Si](C)(C)CC(=O)O
Broken: C-C in C[Si](C)(C)CC(=O)CCC#N 357.4, O-O in OO 209.5
Formed: C-O in N#CCCO 400.0, C-O in C[Si](C)(C)CC(=O)O 455.2
ΔH = 566.9 - 855.2 = -288.3 kJ/mol